Enthalpies of isomers (computed, isolated molecules, 298.15 K):

**C6H12N2O4S (±1 kJ/mol)**

{"isomer": "CO/C(CC(N)=O)=N\\CS(C)(=O)=O", "enthalpy_above_the_lowest_of_these_kj_per_mol": 8.4}
{"isomer": "CO/C(CC(N)=O)=N/CS(C)(=O)=O", "enthalpy_above_the_lowest_of_these_kj_per_mol": 0.0}

**C11H11F3O (±1 kJ/mol)**

{"isomer": "COC/C=C\\c1ccc(C(F)(F)F)cc1", "enthalpy_above_the_lowest_of_these_kj_per_mol": 7.7}
{"isomer": "COC/C=C/c1ccc(C(F)(F)F)cc1", "enthalpy_above_the_lowest_of_these_kj_per_mol": 0.0}

**C8H12O2S (±0.9 kJ/mol)**

{"isomer": "C=C/C=C(/CC)C(=O)[S@@](C)=O", "enthalpy_above_the_lowest_of_these_kj_per_mol": 14.2}
{"isomer": "C=C/C=C(\\CC)C(=O)[S@@](C)=O", "enthalpy_above_the_lowest_of_these_kj_per_mol": 0.0}

**C9H8O2 (±2 kJ/mol)**

{"isomer": "C#CCC(=O)Cc1ccco1", "enthalpy_above_the_lowest_of_these_kj_per_mol": 249.2}
{"isomer": "COc1ccc(C=C=O)cc1", "enthalpy_above_the_lowest_of_these_kj_per_mol": 127.3}
{"isomer": "Cc1ccc2cc(O)oc2c1", "enthalpy_above_the_lowest_of_these_kj_per_mol": 20.6}
{"isomer": "C=Cc1ccccc1C(=O)O", "enthalpy_above_the_lowest_of_these_kj_per_mol": 0.0}

**C9H14BN3O5S (±3 kJ/mol)**

{"isomer": "CS(=O)(=O)c1c(NN)cccc1B(O)OC/C=N/O", "enthalpy_above_the_lowest_of_these_kj_per_mol": 221.6}
{"isomer": "N[C@@H]1c2snnc2OC[C@@H]1[C@@H](O)/C=C/COB(O)O", "enthalpy_above_the_lowest_of_these_kj_per_mol": 0.0}

**C8H12O4 (±0.9 kJ/mol)**

{"isomer": "O=C1OC[C@@H](CCO)[C@H]1[C@@H]1CO1", "enthalpy_above_the_lowest_of_these_kj_per_mol": 7.5}
{"isomer": "O=C1OC[C@@H](CCO)[C@H]1[C@H]1CO1", "enthalpy_above_the_lowest_of_these_kj_per_mol": 3.0}
{"isomer": "O=C1OC[C@@H](CCO)[C@@H]1[C@H]1CO1", "enthalpy_above_the_lowest_of_these_kj_per_mol": 0.7}
{"isomer": "O=C1OC[C@@H](CCO)[C@@H]1[C@@H]1CO1", "enthalpy_above_the_lowest_of_these_kj_per_mol": 0.0}

**C16H13NO (±1.2 kJ/mol)**

{"isomer": "N#Cc1ccc(/C(=C\\c2ccco2)C2CC2)cc1", "enthalpy_above_the_lowest_of_these_kj_per_mol": 4.1}
{"isomer": "N#Cc1ccc(/C(=C/c2ccco2)C2CC2)cc1", "enthalpy_above_the_lowest_of_these_kj_per_mol": 0.0}

**C5H8O4S (±0.8 kJ/mol)**

{"isomer": "C[S@@](=O)C[C@H](C=O)C(=O)O", "enthalpy_above_the_lowest_of_these_kj_per_mol": 0.3}
{"isomer": "C[S@@](=O)C[C@@H](C=O)C(=O)O", "enthalpy_above_the_lowest_of_these_kj_per_mol": 0.0}